## Heats of reaction (calculated, gas phase, 298.15 K, ±0.03 eV)

reaction	type	ΔH (eV)	Gibbs energy of reaction (eV)
N#Cc1ccc(Cl)s1 + nitric acid, O[N+](=O)[O-] → N#Cc1cc([N+](=O)[O-])c(Cl)s1 + water, O	nitration of the aromatic ring with nitric acid	-0.952	-0.892
N#Cc1ccc(Cl)s1 + nitric acid, O[N+](=O)[O-] → N#Cc1sc(Cl)cc1[N+](=O)[O-] + water, O	nitration of the aromatic ring with nitric acid	-0.971	-0.913
N#Cc1ccc(Cl)s1 + water, O → NC(=O)c1ccc(Cl)s1	addition of water to the C≡N bond	-0.861	-0.379
N#Cc1ccc(Cl)s1 + methane, C → hydrogen cyanide, C#N + Cc1ccc(Cl)s1	exchange of groups with methane	0.276	0.240
N#Cc1ccc(Cl)s1 + chlorine, ClCl → N#Cc1cc(Cl)c(Cl)s1 + hydrogen chloride, Cl	chlorination of the aromatic ring	-1.115	-1.096
N#Cc1ccc(Cl)s1 + chlorine, ClCl → N#Cc1sc(Cl)cc1Cl + hydrogen chloride, Cl	chlorination of the aromatic ring	-1.124	-1.107
N#Cc1ccc(N)s1 + chlorine, ClCl → N#Cc1cc(Cl)c(N)s1 + hydrogen chloride, Cl	chlorination of the aromatic ring	-1.213	-1.190
N#Cc1ccc(N)s1 + chlorine, ClCl → N#Cc1sc(N)cc1Cl + hydrogen chloride, Cl	chlorination of the aromatic ring	-1.162	-1.144
N#Cc1ccc(N)s1 + nitric acid, O[N+](=O)[O-] → N#Cc1sc(N)cc1[N+](=O)[O-] + water, O	nitration of the aromatic ring with nitric acid	-1.047	-0.988
N#Cc1ccc(N)s1 + methane, C → hydrogen cyanide, C#N + Cc1ccc(N)s1	exchange of groups with methane	0.398	0.363
N#Cc1ccc(N)s1 + nitric acid, O[N+](=O)[O-] → N#Cc1cc([N+](=O)[O-])c(N)s1 + water, O	nitration of the aromatic ring with nitric acid	-1.395	-1.326
N#Cc1ccc(N)s1 + water, O → NC(=O)c1ccc(N)s1	addition of water to the C≡N bond	-0.825	-0.339
N#Cc1ccc(O)s1 + chlorine, ClCl → N#Cc1sc(O)cc1Cl + hydrogen chloride, Cl	chlorination of the aromatic ring	-1.147	-1.129
N#Cc1ccc(O)s1 + methane, C → hydrogen cyanide, C#N + Cc1ccc(O)s1	exchange of groups with methane	0.356	0.318
N#Cc1ccc(O)s1 + water, O → NC(=O)c1ccc(O)s1	addition of water to the C≡N bond	-0.838	-0.365
N#Cc1ccc(O)s1 + chlorine, ClCl → N#Cc1cc(Cl)c(O)s1 + hydrogen chloride, Cl	chlorination of the aromatic ring	-1.205	-1.181
N#Cc1ccc(O)s1 + nitric acid, O[N+](=O)[O-] → N#Cc1sc(O)cc1[N+](=O)[O-] + water, O	nitration of the aromatic ring with nitric acid	-1.025	-0.966
N#Cc1ccc(O)s1 + nitric acid, O[N+](=O)[O-] → N#Cc1cc([N+](=O)[O-])c(O)s1 + water, O	nitration of the aromatic ring with nitric acid	-1.420	-1.328
NC(=O)c1ccc(F)s1 + water, O → ammonia, N + O=C(O)c1ccc(F)s1	hydrolysis of the C(=O)-N bond	0.015	0.031
NC(=O)c1ccc(F)s1 + chlorine, ClCl → NC(=O)c1cc(Cl)c(F)s1 + hydrogen chloride, Cl	chlorination of the aromatic ring	-1.103	-1.086
NC(=O)c1ccc(F)s1 + methane, C → Cc1ccc(F)s1 + formamide, NC=O	exchange of groups with methane	0.368	0.255
NC(=O)c1ccc(F)s1 + chlorine, ClCl → NC(=O)c1sc(F)cc1Cl + hydrogen chloride, Cl	chlorination of the aromatic ring	-1.206	-1.184
NC(=O)c1ccc(F)s1 + nitric acid, O[N+](=O)[O-] → NC(=O)c1cc([N+](=O)[O-])c(F)s1 + water, O	nitration of the aromatic ring with nitric acid	-1.039	-0.998
NC(=O)c1ccc(F)s1 + nitric acid, O[N+](=O)[O-] → NC(=O)c1sc(F)cc1[N+](=O)[O-] + water, O	nitration of the aromatic ring with nitric acid	-1.112	-1.025
NCc1ccc(Br)s1 + hydrogen chloride, Cl → NCc1ccc(Cl)s1 + hydrogen bromide, Br	exchange of bromine for chlorine	0.073	0.072
NCc1ccc(Br)s1 + methane, C → methylamine, CN + Cc1ccc(Br)s1	exchange of groups with methane	0.173	0.087
NCc1ccc(Br)s1 + chlorine, ClCl → NCc1cc(Cl)c(Br)s1 + hydrogen chloride, Cl	chlorination of the aromatic ring	-1.179	-1.157
NCc1ccc(Br)s1 + chlorine, ClCl → NCc1sc(Br)cc1Cl + hydrogen chloride, Cl	chlorination of the aromatic ring	-1.235	-1.209
NCc1ccc(Br)s1 + nitric acid, O[N+](=O)[O-] → NCc1cc([N+](=O)[O-])c(Br)s1 + water, O	nitration of the aromatic ring with nitric acid	-1.132	-1.060
NCc1ccc(Br)s1 + nitric acid, O[N+](=O)[O-] → NCc1sc(Br)cc1[N+](=O)[O-] + water, O	nitration of the aromatic ring with nitric acid	-1.256	-1.165
NCc1ccc(Br)s1 + chlorine, ClCl → NC(Cl)c1ccc(Br)s1 + hydrogen chloride, Cl	chlorination of a saturated carbon	-1.484	-1.433
NCc1ccc(CN)s1 + chlorine, ClCl → NCc1cc(Cl)c(CN)s1 + hydrogen chloride, Cl	chlorination of the aromatic ring	-1.253	-1.244
NCc1ccc(CN)s1 + methane, C → methylamine, CN + Cc1ccc(CN)s1	exchange of groups with methane	0.179	0.074
NCc1ccc(CN)s1 + nitric acid, O[N+](=O)[O-] → NCc1cc([N+](=O)[O-])c(CN)s1 + water, O	nitration of the aromatic ring with nitric acid	-1.306	-1.230
NCc1ccc(CN)s1 + chlorine, ClCl → NCc1ccc(C(N)Cl)s1 + hydrogen chloride, Cl	chlorination of a saturated carbon	-1.480	-1.447
NCc1ccc(S)s1 + chlorine, ClCl → NCc1cc(Cl)c(S)s1 + hydrogen chloride, Cl	chlorination of the aromatic ring	-1.177	-1.181
NCc1ccc(S)s1 + chlorine, ClCl → NCc1sc(S)cc1Cl + hydrogen chloride, Cl	chlorination of the aromatic ring	-1.234	-1.213
NCc1ccc(S)s1 + chlorine, ClCl → NC(Cl)c1ccc(S)s1 + hydrogen chloride, Cl	chlorination of a saturated carbon	-1.414	-1.381
NCc1ccc(S)s1 + nitric acid, O[N+](=O)[O-] → NCc1sc(S)cc1[N+](=O)[O-] + water, O	nitration of the aromatic ring with nitric acid	-1.268	-1.184
NCc1ccc(S)s1 + nitric acid, O[N+](=O)[O-] → NCc1cc([N+](=O)[O-])c(S)s1 + water, O	nitration of the aromatic ring with nitric acid	-1.279	-1.195
NCc1ccc(S)s1 + methane, C → methylamine, CN + Cc1ccc(S)s1	exchange of groups with methane	0.176	0.084
Nc1ccc(C2CC2)s1 + chlorine, ClCl → Nc1cc(Cl)c(C2CC2)s1 + hydrogen chloride, Cl	chlorination of the aromatic ring	-1.248	-1.227
Nc1ccc(C2CC2)s1 + hydrogen, [H][H] → CC(C)c1ccc(N)s1	opening of the three-membered ring with hydrogen	-1.621	-1.273
Nc1ccc(C2CC2)s1 + chlorine, ClCl → Nc1ccc(C2CC2Cl)s1 + hydrogen chloride, Cl	chlorination of a saturated carbon	-1.231	-1.208
Nc1ccc(C2CC2)s1 + chlorine, ClCl → Nc1ccc(C2(Cl)CC2)s1 + hydrogen chloride, Cl	chlorination of a saturated carbon	-1.260	-1.225
Nc1ccc(C2CC2)s1 + nitric acid, O[N+](=O)[O-] → Nc1cc([N+](=O)[O-])c(C2CC2)s1 + water, O	nitration of the aromatic ring with nitric acid	-1.301	-1.230
Nc1ccc(C2CC2)s1 + hydrogen, [H][H] → CCCc1ccc(N)s1	opening of the three-membered ring with hydrogen	-1.573	-1.231
Nc1ccc(C2CC2)s1 + chlorine, ClCl → Nc1sc(C2CC2)cc1Cl + hydrogen chloride, Cl	chlorination of the aromatic ring	-1.284	-1.258
Nc1ccc(C2CC2)s1 + nitric acid, O[N+](=O)[O-] → Nc1sc(C2CC2)cc1[N+](=O)[O-] + water, O	nitration of the aromatic ring with nitric acid	-1.554	-1.468